## Proton affinities (calculated, gas phase, 298.15 K, machine-learned potential, ±0.6 kcal/mol)

### COC(=O)COC(=O)c1cccc(SC)c1

ion formed: atom | proton affinity (kcal/mol)
COC(=O)COC(=[OH+])c1cccc(SC)c1: O | 209.9
COC(=O)COC(=O)c1cccc([SH+]C)c1: S | 201.0
COC(=O)C[OH+]C(=O)c1cccc(SC)c1: O | 191.2

### COC(=O)c1cccc(C(=O)OCC(C)(C)C)c1

COC(=O)c1cccc(C(=[OH+])OCC(C)(C)C)c1: O | 205.9
COC(=[OH+])c1cccc(C(=O)OCC(C)(C)C)c1: O | 203.0
COC(=O)c1cccc(C(=O)[OH+]CC(C)(C)C)c1: O | 187.2
C[OH+]C(=O)c1cccc(C(=O)OCC(C)(C)C)c1: O | 180.9